**Conformers, computed (isolated molecules, atoms numbered as in the SMILES, hydrogens last, machine-learned potential, ±0.4 kJ/mol)**

CC(=O)c1ccnc(C(C)=O)n1

conformer  shape                                energy above the lowest (kJ/mol)
1          C1-C2-C4-C5 -180°; N7-C8-C9-C10 0°   0.0
2          C1-C2-C4-C5 180°; N7-C8-C9-C10 179°  3.4
3          C1-C2-C4-C5 -1°; N7-C8-C9-C10 -179°  23.7
4          C1-C2-C4-C5 -20°; N7-C8-C9-C10 -4°   29.2

CN(C)[C@@H]1CCC[C@H](C(F)(F)F)O1

conformer  shape                                                                           energy above the lowest (kJ/mol)
1          C1-N2-C4-C5 -171°; C7-C8-C9-F10 -60°; N2 on C4 equatorial; C9 on C8 equatorial  0.0
2          C1-N2-C4-C5 -55°; C7-C8-C9-F10 61°; N2 on C4 equatorial; C9 on C8 equatorial    11.0
3          C1-N2-C4-C5 -72°; C7-C8-C9-F10 -61°; N2 on C4 equatorial; C9 on C8 equatorial   14.8
4          C1-N2-C4-C5 69°; C7-C8-C9-F10 -177°                                             21.3
5          C1-N2-C4-C5 -180°; C7-C8-C9-F10 -55°                                            29.0